Distorted molecules: computed positions (Å), displacements from the relaxed shape (Å), forces (eV/Å, ±0.009) and work on the way back, half of force times distance (eV); atoms in the order of the SMILES, hydrogens last

# C=C(C)C(O)(O)CCC#N

Positions:
C1 1.375 2.142 -0.180
C2 0.205 1.482 0.147
C3 -1.086 2.125 0.234
C4 0.238 -0.009 0.361
O5 1.521 -0.509 0.586
O6 -0.546 -0.219 1.496
C7 -0.265 -0.755 -0.911
C8 0.010 -2.266 -0.862
C9 -0.542 -2.977 0.246
N10 -0.978 -3.471 1.217
H11 1.302 3.212 -0.355
H12 2.231 1.693 -0.272
H13 -1.036 3.185 -0.026
H14 -1.562 2.075 1.216
H15 -1.845 1.687 -0.467
H16 1.886 -0.074 1.364
H17 -0.583 -1.160 1.695
H18 0.210 -0.294 -1.745
H19 -1.348 -0.592 -0.964
H20 1.124 -2.425 -0.894
H21 -0.390 -2.690 -1.790

Displacements:
C1 0.044 -0.002 0.000
C2 -0.012 0.003 0.022
C3 0.037 -0.017 0.012
C4 -0.011 0.013 0.001
O5 -0.029 0.002 0.013
O6 0.006 0.022 0.000
C7 0.004 0.007 -0.030
C8 -0.021 -0.003 0.035
C9 -0.015 -0.009 -0.011
N10 -0.009 0.005 0.020
H11 -0.001 0.003 0.008
H12 -0.053 0.051 -0.010
H13 0.008 -0.013 0.000
H14 -0.033 0.038 -0.011
H15 -0.003 0.005 -0.009
H16 -0.009 -0.019 0.018
H17 0.015 0.027 0.021
H18 0.001 0.031 0.012
H19 -0.007 -0.004 -0.006
H20 0.018 0.000 0.003
H21 -0.008 0.020 0.009

Forces:
C1 -6.845 1.826 0.979
C2 3.350 0.354 -0.790
C3 -2.385 1.033 -0.528
C4 -0.014 -0.223 -0.169
O5 0.584 -0.131 -0.126
O6 -0.482 -0.190 0.243
C7 -0.832 -0.124 1.847
C8 1.621 0.474 -1.884
C9 -0.987 -0.866 2.426
N10 0.622 0.652 -1.508
H11 0.163 -0.190 0.020
H12 4.595 -2.488 -0.451
H13 0.172 -0.097 -0.012
H14 0.278 -0.231 0.023
H15 0.716 0.166 0.508
H16 -0.147 0.040 -0.066
H17 0.001 -0.031 -0.024
H18 0.355 0.025 -0.736
H19 0.261 0.056 -0.127
H20 -1.098 0.037 0.181
H21 0.071 -0.090 0.196

Work:
C1 0.152
C2 0.028
C3 0.056
C4 0.001
O5 0.009
O6 0.004
C7 0.030
C8 0.051
C9 0.002
N10 0.016
H11 0.000
H12 0.183
H13 -0.001
H14 0.009
H15 0.003
H16 0.000
H17 0.001
H18 0.004
H19 0.001
H20 0.010
H21 0.000

Sum of the work: 0.559 eV. Energy above the relaxed shape: 0.530 eV

# CC(C)[C@@H]1C(=O)NC(=O)[C@@H]1[SiH3]

Positions:
C1 -1.163 1.222 -0.417
C2 -0.100 0.938 0.700
C3 0.468 2.233 0.990
C4 0.892 -0.042 0.239
C5 1.411 0.163 -1.148
O6 2.037 1.166 -1.476
N7 0.969 -0.729 -1.988
C8 0.325 -1.737 -1.339
O9 -0.246 -2.640 -1.843
C10 0.326 -1.449 0.131
Si11 -1.108 -2.073 1.070
H12 -1.969 1.898 -0.120
H13 -0.688 1.742 -1.331
H14 -1.640 0.323 -0.879
H15 -0.639 0.620 1.523
H16 1.096 2.702 0.243
H17 1.153 2.187 1.850
H18 -0.321 2.972 1.295
H19 1.719 -0.020 1.009
H20 1.045 -0.780 -3.049
H21 1.208 -2.213 0.474
H22 -2.454 -1.462 0.535
H23 -1.040 -1.709 2.534
H24 -1.183 -3.486 1.033

Displacements:
C1 0.035 -0.009 0.062
C2 0.081 -0.060 0.065
C3 0.000 -0.080 -0.058
C4 0.002 0.006 -0.014
C5 -0.018 -0.092 -0.009
O6 -0.052 -0.035 0.013
N7 -0.002 0.011 -0.004
C8 0.033 0.029 0.010
O9 -0.006 0.053 0.064
C10 -0.059 0.053 -0.007
Si11 0.035 0.014 -0.014
H12 0.037 0.034 -0.002
H13 0.042 0.003 -0.007
H14 0.003 0.018 -0.037
H15 0.068 0.026 0.017
H16 0.047 -0.026 0.017
H17 0.016 0.016 -0.047
H18 -0.027 -0.066 -0.038
H19 0.009 -0.049 0.043
H20 -0.066 -0.063 -0.067
H21 0.028 -0.038 -0.008
H22 -0.076 0.020 -0.023
H23 -0.065 -0.007 0.034
H24 0.031 0.067 0.047

Forces:
C1 0.225 -0.163 -2.162
C2 -2.035 1.465 -3.817
C3 1.100 3.153 2.301
C4 1.498 -2.065 1.730
C5 2.043 5.436 0.825
O6 0.043 -0.670 0.057
N7 -0.702 -2.746 -3.737
C8 -1.187 0.326 1.267
O9 -0.746 -1.904 -1.441
C10 3.379 -2.045 0.606
Si11 -2.415 1.338 0.690
H12 0.177 -0.205 0.359
H13 -0.351 -0.636 1.492
H14 0.278 0.434 0.673
H15 -0.796 -1.104 1.833
H16 -0.276 -0.237 -0.642
H17 -0.178 -0.119 0.075
H18 0.628 -0.635 -0.367
H19 -0.499 -0.019 -1.104
H20 0.180 0.546 2.217
H21 -1.828 1.542 -0.511
H22 1.227 -0.571 0.442
H23 0.208 0.032 -0.585
H24 0.026 -1.153 -0.199

Work:
C1 0.062
C2 0.250
C3 0.193
C4 0.017
C5 0.272
O6 -0.011
N7 0.007
C8 0.009
O9 0.094
C10 0.156
Si11 0.038
H12 0.001
H13 0.014
H14 0.008
H15 0.026
H16 0.009
H17 0.004
H18 -0.019
H19 0.026
H20 0.097
H21 0.053
H22 0.057
H23 0.017
H24 0.043

Sum of the work: 1.422 eV. Energy above the relaxed shape: 1.429 eV

# C#CCCOCC=C

Positions:
C1 -2.428 1.352 2.845
C2 -2.252 0.682 1.662
C3 -1.931 0.132 0.511
C4 -0.524 -0.226 0.296
O5 -0.336 -0.898 -0.875
C6 0.923 -1.158 -1.364
C7 1.720 -0.011 -1.624
C8 2.896 0.447 -1.088
H9 -2.543 1.751 3.851
H10 -2.417 0.705 -0.256
H11 -2.655 -0.786 0.568
H12 -0.140 -0.891 1.164
H13 0.083 0.753 0.410
H14 1.230 -1.759 -0.277
H15 0.876 -1.832 -2.008
H16 1.309 0.716 -2.382
H17 3.193 -0.336 -0.215
H18 3.404 1.142 -1.276

Displacements:
C1 -0.055 0.013 -0.057
C2 -0.012 -0.096 -0.182
C3 0.106 0.034 -0.057
C4 0.042 -0.036 -0.027
O5 0.136 -0.044 0.044
C6 0.058 0.029 -0.108
C7 0.038 -0.027 -0.012
C8 0.083 0.096 -0.093
H9 -0.039 -0.084 0.019
H10 0.001 -0.011 -0.010
H11 -0.061 0.053 0.016
H12 0.025 -0.068 0.042
H13 0.079 0.010 0.094
H14 -0.109 -0.027 0.156
H15 0.092 0.026 0.103
H16 0.013 0.086 0.037
H17 -0.010 -0.088 -0.033
H18 0.021 -0.079 0.012

Forces:
C1 1.393 -4.598 -7.943
C2 -2.061 8.393 15.210
C3 -2.401 -4.487 -4.531
C4 3.189 0.605 2.212
O5 -3.294 0.779 -2.407
C6 1.156 1.898 11.251
C7 2.487 4.874 -1.756
C8 -8.735 -14.644 5.278
H9 -0.075 -0.368 -0.845
H10 0.361 0.361 -1.014
H11 1.504 0.654 -0.764
H12 -0.557 0.884 -0.951
H13 -0.622 -1.353 -0.488
H14 1.133 1.060 -2.856
H15 -0.583 -5.447 -5.938
H16 0.066 -1.041 0.451
H17 0.061 2.200 -1.943
H18 6.977 10.230 -2.967

Work:
C1 -0.158
C2 1.775
C3 0.074
C4 -0.026
O5 0.294
C6 0.547
C7 0.008
C8 1.311
H9 -0.009
H10 -0.003
H11 0.035
H12 0.057
H13 0.054
H14 0.299
H15 0.403
H16 0.036
H17 0.065
H18 0.349

Sum of the work: 5.110 eV. Energy above the relaxed shape: 5.039 eV

# CS(=O)(=O)CCc1ccc(N)cc1

Positions:
C1 2.356 -0.255 0.478
S2 2.593 0.826 -0.772
O3 2.296 0.076 -2.064
O4 3.818 1.527 -0.666
C5 1.272 2.107 -0.702
C6 -0.054 1.641 -1.257
C7 -0.830 0.558 -0.530
C8 -1.252 0.740 0.729
C9 -1.872 -0.262 1.432
C10 -1.888 -1.551 0.888
N11 -2.383 -2.673 1.663
C12 -1.338 -1.790 -0.383
C13 -0.789 -0.773 -1.095
H14 3.165 -0.981 0.457
H15 2.444 0.275 1.523
H16 1.270 -0.729 0.472
H17 1.237 2.343 0.321
H18 1.695 2.875 -1.153
H19 -0.654 2.540 -1.207
H20 0.099 1.346 -2.340
H21 -1.314 1.761 1.137
H22 -2.361 -0.209 2.311
H23 -3.148 -2.339 2.326
H24 -2.731 -3.425 1.028
H25 -1.299 -2.722 -0.719
H26 -0.339 -0.843 -2.101

Displacements:
C1 0.042 0.009 -0.084
S2 0.017 -0.006 0.026
O3 -0.071 -0.023 -0.048
O4 -0.006 0.026 -0.096
C5 -0.024 0.036 -0.031
C6 -0.007 -0.024 0.018
C7 -0.099 0.015 0.013
C8 0.046 -0.009 0.015
C9 0.006 0.030 0.007
C10 0.024 0.031 0.000
N11 0.054 -0.028 0.039
C12 0.017 0.004 -0.009
C13 -0.013 -0.029 -0.019
H14 0.066 0.032 -0.017
H15 0.017 -0.016 0.034
H16 -0.064 -0.004 -0.014
H17 0.017 0.003 -0.061
H18 -0.035 -0.042 0.053
H19 0.029 -0.013 0.065
H20 -0.016 -0.038 -0.025
H21 -0.023 0.020 -0.012
H22 -0.052 -0.100 -0.090
H23 -0.019 0.039 0.022
H24 0.020 -0.003 -0.040
H25 0.073 0.064 0.087
H26 -0.009 0.088 -0.058

Forces:
C1 -2.222 -1.177 4.459
S2 -2.638 0.092 -6.323
O3 0.944 1.510 3.303
O4 1.319 0.288 0.613
C5 -0.742 -5.235 2.019
C6 -0.448 0.102 -1.327
C7 2.806 -1.528 -2.523
C8 -1.611 1.948 1.602
C9 0.909 -2.499 -2.455
C10 -0.183 -0.751 0.491
N11 -1.270 0.983 -0.379
C12 -0.251 2.648 1.879
C13 0.029 2.707 -0.300
H14 -0.176 -0.217 -0.259
H15 -0.086 -0.710 -2.023
H16 2.418 0.853 -0.348
H17 -0.366 0.410 1.540
H18 1.778 3.481 -2.560
H19 -0.399 0.335 -0.415
H20 -0.262 0.424 1.226
H21 0.334 -0.460 -0.122
H22 -1.204 0.983 2.977
H23 1.357 -0.910 -1.346
H24 0.230 1.015 1.008
H25 0.032 -3.891 -1.480
H26 -0.293 -0.400 0.744

Work:
C1 0.239
S2 0.105
O3 0.130
O4 0.030
C5 0.117
C6 0.012
C7 0.167
C8 0.034
C9 0.043
C10 0.014
N11 0.055
C12 0.005
C13 0.037
H14 0.007
H15 0.029
H16 0.077
H17 0.049
H18 0.172
H19 0.021
H20 0.021
H21 0.008
H22 0.152
H23 0.045
H24 0.019
H25 0.188
H26 0.038

Sum of the work: 1.815 eV. Energy above the relaxed shape: 1.821 eV

# C/C(=N\O)[S@@](C)=O

Positions:
C1 -0.184 1.300 1.114
C2 0.320 0.177 0.523
N3 0.277 -0.986 0.836
O4 0.145 -1.070 2.317
S5 0.539 0.740 -1.353
C6 0.206 -0.813 -1.995
O7 -0.212 1.566 -1.765
H8 -0.620 2.067 0.523
H9 -1.149 1.186 1.957
H10 0.572 1.670 1.909
H11 0.319 -1.984 2.256
H12 0.299 -0.836 -2.997
H13 0.691 -1.729 -1.582
H14 -1.036 -1.131 -1.815

Displacements:
C1 0.083 -0.089 -0.141
C2 0.132 -0.060 0.096
N3 -0.114 -0.029 0.017
O4 0.001 0.012 0.123
S5 -0.058 0.140 -0.053
C6 0.097 0.167 -0.001
O7 0.177 -0.042 -0.015
H8 -0.040 -0.139 -0.088
H9 -0.054 0.112 0.072
H10 0.032 -0.051 0.002
H11 0.015 0.033 -0.090
H12 0.014 0.065 0.066
H13 -0.026 0.036 -0.030
H14 -0.091 0.005 -0.030

Forces:
C1 -2.424 3.665 8.105
C2 -1.556 2.151 -5.765
N3 1.115 -3.726 1.987
O4 -0.359 0.646 -1.326
S5 27.198 -26.430 13.976
C6 -4.708 -3.939 3.012
O7 -25.356 26.513 -12.562
H8 0.491 0.726 -0.895
H9 2.547 -0.623 -2.351
H10 -0.961 0.166 -1.470
H11 0.147 -1.770 1.113
H12 0.537 0.266 -3.501
H13 0.107 1.237 0.082
H14 3.220 1.116 -0.403

Work:
C1 0.835
C2 0.444
N3 -0.007
O4 0.078
S5 3.009
C6 0.559
O7 2.707
H8 0.021
H9 0.188
H10 0.021
H11 0.078
H12 0.103
H13 -0.020
H14 0.138

Sum of the work: 8.154 eV. Energy above the relaxed shape: 6.850 eV